Reaction enthalpies from bond strengths, calculated (isolated molecules, 298.15 K, bond dissociation enthalpies in kcal/mol, ±0.5 kcal/mol)

Oc1cccc(CCF)c1 + hydrogen chloride, Cl → Oc1cccc(CC(F)Cl)c1 + hydrogen, [H][H]
Broken: C-H in Oc1cccc(CCF)c1 99.9, Cl-H in hydrogen chloride, Cl 103.0
Formed: C-Cl in Oc1cccc(CC(F)Cl)c1 86.1, H-H in hydrogen, [H][H] 104.1
ΔH = 202.9 - 190.2 = 12.7 kcal/mol